# Computed effects of one substituent (gas phase, 298.15 K, machine-learned potential, ±0.5 kcal/mol)

## Bond dissociation enthalpy

substituent: molecule | product | bond dissociation enthalpy (kcal/mol)
- methylsulfonyl: COC1CCN(S(C)(=O)=O)C(=O)C1 | COC1[CH]CN(S(C)(=O)=O)C(=O)C1 + [H] | 100.7
- nitro: COC1CCN([N+](=O)[O-])C(=O)C1 | COC1[CH]CN([N+](=O)[O-])C(=O)C1 + [H] | 101.8
- acetamido: COC1CCN(NC(C)=O)C(=O)C1 | COC1[CH]CN(NC(C)=O)C(=O)C1 + [H] | 101.0
- cyano: COC1CCN(C#N)C(=O)C1 | COC1[CH]CN(C#N)C(=O)C1 + [H] | 101.1
- isopropyl: COC1CCN(C(C)C)C(=O)C1 | COC1[CH]CN(C(C)C)C(=O)C1 + [H] | 100.7

## Deprotonation enthalpy

substituent: molecule | product | deprotonation enthalpy (kcal/mol)
- carbamoyl: C=COCC(N)=O | C=CO[CH-]C(N)=O | 372.6
- nitro: C=COC[N+](=O)[O-] | C=CO[CH-][N+](=O)[O-] | 354.0
- carboxy: C=COCC(=O)O | C=CO[CH-]C(=O)O | 363.7
- acetyl: C=COCC(C)=O | C=CO[CH-]C(C)=O | 361.7
- methoxycarbonyl: C=COCC(=O)OC | C=CO[CH-]C(=O)OC | 366.8